Tautomeric equilibria (computed, isolated molecules, 298.15 K, from a machine-learned potential, ±3 kJ/mol)

tautomer A: tautomer B | ΔH (A to B) (kJ/mol) | ΔG (A to B) (kJ/mol) | B at equilibrium (%)
C=Cc1nc2ccc(C(C)=O)cc2[nH]1: C=CC1=NC2=CC(C(=C)O)C=CC2=N1 | 190.9 | 192.6 | <1
C=Cc1nc2ccc(C(C)=O)cc2[nH]1: C=C(O)c1ccc2c(c1)=NC(=CC)N=2 | 143.7 | 144.7 | <1
C=Cc1nc2ccc(C(C)=O)cc2[nH]1: C=Cc1nc2cc(C(=C)O)ccc2[nH]1 | 56.5 | 57.9 | <1
C=Cc1nc2ccc(C(C)=O)cc2[nH]1: C=Cc1nc2cc(C(C)=O)ccc2[nH]1 | 0.0 | 0.0 | 50